Computed reaction thermochemistry (gas phase, 298.15 K, machine-learned potential, ±0.03 eV)

| reaction | type | reaction enthalpy (eV) | Gibbs energy of reaction (eV) |
| --- | --- | --- | --- |
| C=CCC(C)S(C)(=O)=O + chlorine, ClCl = C=CC(Cl)C(C)S(C)(=O)=O + hydrogen chloride, Cl | chlorination of a saturated carbon | -1.212 | -1.153 |
| COOC(=O)Cc1ccc(C#N)cc1 + nitric acid, O[N+](=O)[O-] = COOC(=O)Cc1ccc(C#N)cc1[N+](=O)[O-] + water, O | nitration of the aromatic ring with nitric acid | -1.163 | -1.070 |
| O=S(=O)(OCCO)c1ccccc1 + chlorine, ClCl = O=S(=O)(OCC(O)Cl)c1ccccc1 + hydrogen chloride, Cl | chlorination of a saturated carbon | -1.390 | -1.354 |
| CC(=O)OCC1CC1 + chlorine, ClCl = O=C(CCl)OCC1CC1 + hydrogen chloride, Cl | chlorination of a saturated carbon | -1.002 | -0.968 |
| CC(C)c1c[nH]c2cc(O)ccc12 + methane, C = propane, CCC + Cc1c[nH]c2cc(O)ccc12 | exchange of groups with methane | 0.150 | 0.059 |
| O=C1CC(CO)CCN1S = O=CC1CCN(S)C(=O)C1 + hydrogen, [H][H] | loss of hydrogen from the alcohol | 0.799 | 0.421 |
| COC(=O)CC=Cc1cccc(F)c1 + nitric acid, O[N+](=O)[O-] = COC(=O)CC=Cc1cc(F)cc([N+](=O)[O-])c1 + water, O | nitration of the aromatic ring with nitric acid | -1.274 | -1.205 |
| CC#CC(O)(O)CCF + chlorine, ClCl = CC#CC(O)(O)C(Cl)CF + hydrogen chloride, Cl | chlorination of a saturated carbon | -1.189 | -1.169 |